Molecules relaxed and distorted: calculated positions (Å); atoms in the order of the SMILES, hydrogens last

## COC(=O)[C@H](CF)c1ccccc1

7.839 eV higher:
24
positions
C -0.141 1.559 -3.375
O 0.346 0.548 -2.383
C -0.756 0.084 -1.586
O -1.825 0.577 -1.619
C -0.183 -1.021 -0.637
C -1.220 -2.068 -0.503
F -1.349 -2.728 -1.592
C 0.183 -0.236 0.808
C -0.595 0.481 1.335
C -0.329 1.064 2.616
C 1.155 0.707 3.017
C 1.889 -0.051 2.463
C 1.696 -0.507 1.120
H -0.569 2.433 -2.684
H 0.574 1.772 -3.980
H -0.889 1.234 -3.874
H 0.713 -1.293 -1.129
H -2.135 -1.664 -0.035
H -0.852 -2.706 0.335
H -1.611 0.707 0.874
H -0.836 1.588 3.208
H 1.418 1.229 4.121
H 2.851 -0.197 2.807
H 2.249 -1.159 0.770

Relaxed:
24
positions
C -0.180 1.563 -3.319
O 0.262 0.520 -2.441
C -0.672 0.086 -1.589
O -1.801 0.506 -1.554
C -0.119 -0.966 -0.650
C -1.163 -2.035 -0.400
F -1.428 -2.705 -1.585
C 0.294 -0.331 0.661
C -0.594 0.472 1.379
C -0.217 1.013 2.602
C 1.048 0.759 3.121
C 1.938 -0.038 2.410
C 1.561 -0.580 1.186
H -0.481 2.434 -2.744
H 0.673 1.793 -3.948
H -1.019 1.221 -3.917
H 0.753 -1.422 -1.117
H -2.092 -1.592 -0.049
H -0.794 -2.761 0.323
H -1.574 0.681 0.972
H -0.912 1.636 3.149
H 1.340 1.183 4.072
H 2.923 -0.236 2.805
H 2.256 -1.197 0.632

## C#CCCCc1ccccc1

4.859 eV higher:
23
positions
C 1.151 3.316 1.051
C 1.245 2.228 1.442
C 1.157 0.673 1.909
C 1.934 -0.082 0.717
C 1.346 -0.089 -0.679
C -0.123 -0.439 -0.721
C -0.253 -1.739 -0.791
C -1.678 -2.346 -0.824
C -2.801 -1.358 -0.949
C -2.470 0.110 -0.870
C -1.177 0.518 -0.886
H 1.206 4.246 0.912
H 1.549 0.596 2.752
H 0.125 0.422 1.784
H 3.012 0.097 0.816
H 1.897 -1.186 1.123
H 1.941 -0.634 -1.402
H 1.467 0.967 -0.878
H 0.474 -2.385 -0.849
H -2.083 -3.201 -0.796
H -3.701 -1.733 -0.941
H -3.181 0.752 -1.012
H -0.855 1.562 -0.696

Relaxed:
23
positions
C 1.249 3.307 1.177
C 1.179 2.136 1.457
C 1.113 0.708 1.766
C 1.889 -0.146 0.760
C 1.359 -0.024 -0.671
C -0.071 -0.471 -0.793
C -0.389 -1.830 -0.820
C -1.711 -2.253 -0.881
C -2.742 -1.318 -0.915
C -2.439 0.038 -0.891
C -1.112 0.457 -0.830
H 1.305 4.342 0.944
H 1.509 0.544 2.769
H 0.067 0.399 1.781
H 2.941 0.143 0.780
H 1.830 -1.188 1.082
H 1.989 -0.628 -1.327
H 1.450 1.012 -0.998
H 0.408 -2.562 -0.798
H -1.939 -3.309 -0.907
H -3.771 -1.645 -0.963
H -3.232 0.771 -0.918
H -0.879 1.514 -0.803